## Bond strengths (computed, gas phase, 298.15 K, ±3 kJ/mol)

### C=CC=CC(=O)c1ccco1

| bond | radicals formed | bond dissociation enthalpy (kJ/mol) |
| --- | --- | --- |
| C-H | C=CC=CC(=O)c1[c]cco1 + hydrogen atom, [H] | 505 |
| C-H | C=CC=CC(=O)c1c[c]co1 + hydrogen atom, [H] | 503 |
| C-H | C=CC=CC(=O)c1cc[c]o1 + hydrogen atom, [H] | 500 |
| C-C | vinyl radical, [CH]=C + [CH]=CC(=O)c1ccco1 | 495 |
| C-H | C=CC=[C]C(=O)c1ccco1 + hydrogen atom, [H] | 470 |
| C-H | [CH]=CC=CC(=O)c1ccco1 + hydrogen atom, [H] | 469 |
| C-C | C=CC=C[C]=O + [c]1ccco1 | 445 |
| C-H | C=C[C]=CC(=O)c1ccco1 + hydrogen atom, [H] | 435 |
| C-C | [CH]=CC=C + O=[C]c1ccco1 | 417 |
| C-H | C=[C]C=CC(=O)c1ccco1 + hydrogen atom, [H] | 406 |

### CC(C)(C)C(Oc1ccccc1)c1nn[nH]c1O

| bond | radicals formed | bond dissociation enthalpy (kJ/mol) |
| --- | --- | --- |
| C-O | CC(C)(C)C(Oc1ccccc1)c1[c][nH]nn1 + hydroxyl radical, [OH] | 503 |
| C-H | CC(C)(C)C(Oc1cc[c]cc1)c1nn[nH]c1O + hydrogen atom, [H] | 476 |
| C-H | CC(C)(C)C(Oc1[c]cccc1)c1nn[nH]c1O + hydrogen atom, [H] | 473 |
| C-C | CC(C)(C)[CH]Oc1ccccc1 + Oc1[c]nn[nH]1 | 473 |
| C-H | CC(C)(C)C(Oc1c[c]ccc1)c1nn[nH]c1O + hydrogen atom, [H] | 471 |
| C-H | [CH2]C(C)(C)C(Oc1ccccc1)c1nn[nH]c1O + hydrogen atom, [H] | 427 |
| C-O | CC(C)(C)C([O])c1nn[nH]c1O + phenyl radical, [c]1ccccc1 | 427 |
| N-H | CC(C)(C)C(Oc1ccccc1)C1=C(O)[N]N=N1 + hydrogen atom, [H] | 399 |
| C-H | CC(C)(C)[C](Oc1ccccc1)c1nn[nH]c1O + hydrogen atom, [H] | 384 |
| C-C | methyl radical, [CH3] + C[C](C)C(Oc1ccccc1)c1nn[nH]c1O | 367 |
| O-H | CC(C)(C)C(Oc1ccccc1)c1nn[nH]c1[O] + hydrogen atom, [H] | 343 |
| C-C | tert-butyl radical, C[C](C)C + Oc1[nH]nnc1[CH]Oc1ccccc1 | 331 |
| C-O | CC(C)(C)[CH]c1nn[nH]c1O + phenoxy radical, [O]c1ccccc1 | 264 |

### CS(=O)(=O)c1c[nH]c2cc(C(=O)O)ccc12

| bond | radicals formed | bond dissociation enthalpy (kJ/mol) |
| --- | --- | --- |
| C-H | CS(=O)(=O)c1[c][nH]c2cc(C(=O)O)ccc12 + hydrogen atom, [H] | 509 |
| C-H | CS(=O)(=O)c1c[nH]c2[c]c(C(=O)O)ccc12 + hydrogen atom, [H] | 482 |
| C-H | CS(=O)(=O)c1c[nH]c2cc(C(=O)O)c[c]c12 + hydrogen atom, [H] | 480 |
| C-H | CS(=O)(=O)c1c[nH]c2cc(C(=O)O)[c]cc12 + hydrogen atom, [H] | 479 |
| C-O | CS(=O)(=O)c1c[nH]c2cc([C]=O)ccc12 + hydroxyl radical, [OH] | 459 |
| O-H | CS(=O)(=O)c1c[nH]c2cc(C([O])=O)ccc12 + hydrogen atom, [H] | 459 |
| C-C | CS(=O)(=O)c1c[nH]c2c[c]ccc12 + O=[C]O | 451 |
| C-H | [CH2]S(=O)(=O)c1c[nH]c2cc(C(=O)O)ccc12 + hydrogen atom, [H] | 435 |
| N-H | CS(=O)(=O)C1=C[N]c2cc(C(=O)O)ccc21 + hydrogen atom, [H] | 411 |
| C-S | C[S](=O)=O + O=C(O)c1ccc2[c]c[nH]c2c1 | 383 |
| C-S | methyl radical, [CH3] + O=C(O)c1ccc2c([S](=O)=O)c[nH]c2c1 | 303 |